Molecules relaxed and distorted: computed positions (Å); atoms in the order of the SMILES, hydrogens last

CC(=O)c1ccc([C@@H]2CO2)s1

Relaxed:
{"atoms": ["C", "C", "O", "C", "C", "C", "C", "C", "C", "O", "S", "H", "H", "H", "H", "H", "H", "H", "H"],
 "positions": [[0.535, 3.618, -0.203], [0.027, 2.489, -1.063], [-0.435, 2.68, -2.172], [0.115, 1.128, -0.513], [0.591, 0.707, 0.705], [0.512, -0.696, 0.867], [-0.027, -1.312, -0.233], [-0.287, -2.756, -0.4], [-1.172, -3.469, 0.529], [0.249, -3.594, 0.619], [-0.431, -0.194, -1.468], [0.053, 3.605, 0.773], [0.333, 4.559, -0.704], [1.609, 3.51, -0.046], [0.987, 1.381, 1.449], [0.843, -1.243, 1.737], [-0.184, -3.15, -1.406], [-1.689, -4.36, 0.198], [-1.629, -2.906, 1.332]]}

0.259 eV higher:
{"atoms": ["C", "C", "O", "C", "C", "C", "C", "C", "C", "O", "S", "H", "H", "H", "H", "H", "H", "H", "H"],
 "positions": [[0.504, 3.657, -0.217], [0.014, 2.471, -1.048], [-0.453, 2.667, -2.17], [0.093, 1.106, -0.509], [0.61, 0.691, 0.718], [0.504, -0.726, 0.851], [-0.029, -1.297, -0.238], [-0.294, -2.741, -0.401], [-1.197, -3.469, 0.535], [0.254, -3.574, 0.61], [-0.441, -0.197, -1.474], [0.04, 3.602, 0.768], [0.332, 4.552, -0.668], [1.587, 3.534, -0.032], [0.983, 1.396, 1.457], [0.874, -1.257, 1.754], [-0.199, -3.152, -1.392], [-1.709, -4.338, 0.183], [-1.584, -2.881, 1.361]]}

CC(=O)O/C=C\N(C)CCc1ccccc1

0.155 eV higher:
{"atoms": ["C", "C", "O", "O", "C", "C", "N", "C", "C", "C", "C", "C", "C", "C", "C", "C", "H", "H", "H", "H", "H", "H", "H", "H", "H", "H", "H", "H", "H", "H", "H", "H", "H"],
 "positions": [[-0.506, 0.712, 3.514], [-1.521, 0.542, 2.425], [-2.304, 1.375, 2.054], [-1.426, -0.693, 1.883], [-2.293, -0.962, 0.824], [-1.868, -1.499, -0.325], [-0.612, -1.915, -0.713], [0.484, -1.967, 0.238], [-0.283, -1.678, -2.107], [-0.285, -0.2, -2.53], [0.572, 0.66, -1.643], [1.961, 0.659, -1.776], [2.76, 1.388, -0.902], [2.178, 2.134, 0.119], [0.793, 2.153, 0.251], [-0.003, 1.421, -0.626], [-0.552, -0.126, 4.206], [-0.685, 1.647, 4.034], [0.406, 0.72, 3.102], [-3.33, -0.727, 0.995], [-2.633, -1.654, -1.077], [1.284, -2.56, -0.206], [0.887, -0.989, 0.508], [0.145, -2.465, 1.141], [0.699, -2.114, -2.286], [-1.0, -2.218, -2.732], [-1.311, 0.171, -2.505], [0.056, -0.141, -3.566], [2.423, 0.08, -2.566], [3.834, 1.377, -1.018], [2.797, 2.703, 0.797], [0.325, 2.738, 1.031], [-1.078, 1.43, -0.505]]}

Relaxed:
{"atoms": ["C", "C", "O", "O", "C", "C", "N", "C", "C", "C", "C", "C", "C", "C", "C", "C", "H", "H", "H", "H", "H", "H", "H", "H", "H", "H", "H", "H", "H", "H", "H", "H", "H"],
 "positions": [[-0.506, 0.712, 3.514], [-1.521, 0.542, 2.425], [-2.304, 1.375, 2.054], [-1.426, -0.693, 1.883], [-2.293, -0.962, 0.824], [-1.868, -1.499, -0.325], [-0.612, -1.915, -0.713], [0.484, -1.967, 0.238], [-0.283, -1.678, -2.107], [-0.285, -0.2, -2.53], [0.572, 0.66, -1.643], [1.961, 0.659, -1.776], [2.76, 1.388, -0.902], [2.178, 2.134, 0.119], [0.793, 2.153, 0.251], [-0.003, 1.421, -0.626], [-0.552, -0.126, 4.206], [-0.685, 1.647, 4.034], [0.485, 0.722, 3.065], [-3.33, -0.727, 0.995], [-2.633, -1.654, -1.077], [1.284, -2.56, -0.206], [0.887, -0.989, 0.508], [0.145, -2.465, 1.141], [0.699, -2.114, -2.286], [-1.0, -2.218, -2.732], [-1.311, 0.171, -2.505], [0.056, -0.141, -3.566], [2.423, 0.08, -2.566], [3.834, 1.377, -1.018], [2.797, 2.703, 0.797], [0.325, 2.738, 1.031], [-1.078, 1.43, -0.505]]}

O=C(C[C@@H]1CO1)NCc1ccc([N+](=O)[O-])cc1

Relaxed:
{"atoms": ["O", "C", "C", "C", "C", "O", "N", "C", "C", "C", "C", "C", "N", "O", "O", "C", "C", "H", "H", "H", "H", "H", "H", "H", "H", "H", "H", "H", "H"],
 "positions": [[1.31, -1.51, 2.085], [0.531, -0.604, 2.328], [-0.716, -0.817, 3.167], [-2.014, -0.478, 2.479], [-2.155, -0.349, 1.032], [-2.119, 0.818, 1.872], [0.719, 0.672, 1.898], [1.749, 0.962, 0.914], [1.291, 0.624, -0.483], [0.662, 1.589, -1.271], [0.162, 1.27, -2.526], [0.305, -0.032, -2.977], [-0.229, -0.384, -4.3], [-0.088, -1.537, -4.68], [-0.785, 0.497, -4.939], [0.933, -1.014, -2.226], [1.427, -0.677, -0.973], [-0.641, -0.223, 4.079], [-0.729, -1.868, 3.45], [-2.9, -0.752, 3.043], [-3.115, -0.538, 0.569], [-1.285, -0.477, 0.398], [-0.097, 1.268, 1.927], [1.998, 2.02, 0.985], [2.628, 0.379, 1.177], [0.56, 2.601, -0.9], [-0.328, 2.002, -3.148], [1.025, -2.013, -2.623], [1.902, -1.427, -0.356]]}

9.817 eV higher:
{"atoms": ["O", "C", "C", "C", "C", "O", "N", "C", "C", "C", "C", "C", "N", "O", "O", "C", "C", "H", "H", "H", "H", "H", "H", "H", "H", "H", "H", "H", "H"],
 "positions": [[1.22, -1.445, 2.032], [0.421, -0.709, 2.386], [-0.687, -0.938, 3.125], [-2.124, -0.543, 2.419], [-2.053, -0.348, 0.959], [-2.152, 0.718, 1.835], [0.708, 0.656, 1.961], [1.817, 0.92, 0.8], [1.306, 0.526, -0.599], [0.732, 1.621, -1.332], [0.208, 1.258, -2.632], [0.271, 0.112, -2.911], [-0.15, -0.244, -4.109], [-0.1, -1.471, -4.774], [-0.743, 0.44, -4.922], [0.993, -1.095, -2.399], [1.527, -0.776, -0.88], [-0.602, -0.228, 4.157], [-0.812, -1.892, 3.458], [-2.911, -0.759, 3.14], [-3.028, -0.614, 0.528], [-1.296, -0.395, 0.329], [-0.161, 1.23, 1.924], [1.911, 2.042, 0.933], [2.66, 0.442, 1.228], [0.438, 2.626, -0.935], [-0.366, 1.948, -3.131], [1.081, -2.002, -2.596], [1.941, -1.424, -0.4]]}

COC(=O)[C@@H]1NC(=O)[C@@H]1C(C)C

1.207 eV higher:
{"atoms": ["C", "O", "C", "O", "C", "N", "C", "O", "C", "C", "C", "C", "H", "H", "H", "H", "H", "H", "H", "H", "H", "H", "H", "H", "H"],
 "positions": [[-0.383, 2.046, -2.662], [0.293, 0.923, -2.197], [-0.436, 0.045, -1.618], [-1.667, -0.065, -1.641], [0.329, -1.119, -1.028], [-0.313, -2.373, -0.924], [-0.409, -2.302, 0.519], [-0.996, -3.024, 1.234], [0.534, -1.066, 0.48], [0.004, 0.113, 1.299], [-0.127, -0.261, 2.825], [0.944, 1.314, 1.077], [-1.191, 1.729, -3.454], [0.38, 2.707, -3.13], [-0.909, 2.506, -1.886], [1.365, -1.179, -1.598], [-1.033, -2.876, -1.499], [1.5, -1.335, 0.779], [-1.012, 0.353, 0.991], [-0.758, -1.084, 2.818], [-0.484, 0.556, 3.33], [0.849, -0.496, 3.174], [1.928, 1.141, 1.472], [0.598, 2.231, 1.64], [0.986, 1.593, 0.039]]}

Relaxed:
{"atoms": ["C", "O", "C", "O", "C", "N", "C", "O", "C", "C", "C", "C", "H", "H", "H", "H", "H", "H", "H", "H", "H", "H", "H", "H", "H"],
 "positions": [[-0.436, 2.05, -2.715], [0.293, 0.925, -2.205], [-0.473, -0.025, -1.651], [-1.675, 0.007, -1.623], [0.375, -1.126, -1.061], [-0.338, -2.384, -0.906], [-0.398, -2.329, 0.466], [-0.966, -3.006, 1.277], [0.511, -1.084, 0.504], [0.011, 0.114, 1.293], [-0.098, -0.256, 2.77], [0.94, 1.31, 1.114], [-1.164, 1.724, -3.453], [0.307, 2.698, -3.166], [-0.951, 2.559, -1.904], [1.315, -1.2, -1.604], [-0.991, -2.815, -1.541], [1.526, -1.342, 0.813], [-0.987, 0.374, 0.929], [-0.753, -1.11, 2.919], [-0.48, 0.588, 3.341], [0.887, -0.51, 3.169], [1.935, 1.072, 1.497], [0.566, 2.169, 1.671], [1.045, 1.6, 0.069]]}

CC(=O)CC(=O)/C=C\CC#N

Relaxed:
{"atoms": ["C", "C", "O", "C", "C", "O", "C", "C", "C", "C", "N", "H", "H", "H", "H", "H", "H", "H", "H", "H"],
 "positions": [[3.139, -1.034, -0.146], [2.436, 0.29, -0.226], [2.689, 1.221, 0.504], [1.323, 0.396, -1.262], [0.028, -0.043, -0.6], [-0.437, -1.149, -0.805], [-0.586, 0.932, 0.325], [-1.816, 0.803, 0.838], [-2.761, -0.339, 0.575], [-4.136, 0.011, 0.931], [-5.216, 0.308, 1.216], [3.786, -1.065, 0.724], [2.407, -1.841, -0.113], [3.731, -1.178, -1.052], [1.509, -0.26, -2.109], [1.252, 1.435, -1.577], [0.007, 1.798, 0.581], [-2.175, 1.578, 1.504], [-2.461, -1.213, 1.155], [-2.721, -0.652, -0.467]]}

1.717 eV higher:
{"atoms": ["C", "C", "O", "C", "C", "O", "C", "C", "C", "C", "N", "H", "H", "H", "H", "H", "H", "H", "H", "H"],
 "positions": [[3.139, -1.034, -0.146], [2.436, 0.29, -0.226], [2.689, 1.221, 0.504], [1.323, 0.396, -1.262], [0.028, -0.043, -0.6], [-0.437, -1.149, -0.805], [-0.586, 0.932, 0.325], [-1.816, 0.803, 0.838], [-2.772, -0.246, 0.887], [-4.136, 0.011, 0.931], [-5.216, 0.308, 1.216], [3.786, -1.065, 0.724], [2.407, -1.841, -0.113], [3.731, -1.178, -1.052], [1.509, -0.26, -2.109], [1.252, 1.435, -1.577], [0.007, 1.798, 0.581], [-2.175, 1.578, 1.504], [-2.461, -1.213, 1.155], [-2.721, -0.652, -0.467]]}

Nc1ccc(-c2ccc(-c3ccncc3)o2)cc1

Relaxed:
{"atoms": ["N", "C", "C", "C", "C", "C", "C", "C", "C", "C", "C", "C", "N", "C", "C", "O", "C", "C", "H", "H", "H", "H", "H", "H", "H", "H", "H", "H", "H", "H"],
 "positions": [[-5.35, 0.783, -1.996], [-4.152, 0.659, -1.296], [-3.011, 0.148, -1.918], [-1.805, 0.08, -1.238], [-1.699, 0.523, 0.082], [-0.438, 0.463, 0.801], [-0.047, 0.877, 2.042], [1.331, 0.545, 2.165], [1.695, -0.048, 0.992], [2.942, -0.602, 0.504], [3.046, -1.165, -0.768], [4.27, -1.679, -1.177], [5.375, -1.675, -0.428], [5.265, -1.132, 0.789], [4.094, -0.592, 1.295], [0.618, -0.103, 0.155], [-2.844, 1.034, 0.701], [-4.05, 1.103, 0.025], [-5.456, 0.138, -2.761], [-6.172, 0.805, -1.416], [-3.071, -0.194, -2.943], [-0.933, -0.318, -1.737], [-0.664, 1.363, 2.776], [1.969, 0.727, 3.011], [2.191, -1.203, -1.425], [4.365, -2.121, -2.161], [6.164, -1.132, 1.39], [4.082, -0.169, 2.29], [-2.793, 1.379, 1.724], [-4.923, 1.508, 0.522]]}

2.939 eV higher:
{"atoms": ["N", "C", "C", "C", "C", "C", "C", "C", "C", "C", "C", "C", "N", "C", "C", "O", "C", "C", "H", "H", "H", "H", "H", "H", "H", "H", "H", "H", "H", "H"],
 "positions": [[-5.289, 0.781, -1.945], [-4.21, 0.652, -1.244], [-2.995, 0.175, -1.943], [-1.764, 0.043, -1.199], [-1.694, 0.508, 0.107], [-0.389, 0.387, 0.773], [-0.018, 0.861, 2.074], [1.311, 0.525, 2.108], [1.654, -0.103, 1.015], [2.94, -0.564, 0.494], [3.06, -1.165, -0.856], [4.221, -1.684, -1.225], [5.4, -1.639, -0.41], [5.357, -1.233, 0.795], [4.105, -0.674, 1.283], [0.61, -0.104, 0.14], [-2.845, 1.057, 0.671], [-4.067, 1.113, -0.038], [-5.459, 0.122, -2.701], [-6.129, 0.782, -1.376], [-3.068, -0.188, -2.992], [-0.922, -0.27, -1.702], [-0.661, 1.381, 2.762], [1.965, 0.683, 3.032], [2.165, -1.182, -1.329], [4.316, -2.134, -2.153], [6.109, -1.127, 1.396], [4.034, -0.061, 2.319], [-2.839, 1.401, 1.706], [-5.004, 1.504, 0.54]]}